Vibrations (computed, isolated molecules, harmonic):

Nc1ccc([SiH2]C[C@@H]2CO2)cc1, C9H13NOSi

Harmonic vibrations (cm^-1): 17, 32, 52, 96, 142, 182, 188, 302, 310, 362, 380, 384, 399, 405, 509, 560, 594, 640, 647, 693, 712, 736, 786, 831, 837, 838, 845, 859, 885, 952, 959, 974, 980, 1032, 1035, 1087, 1101, 1143, 1145, 1154, 1174, 1201, 1208, 1222, 1298, 1303, 1313, 1360, 1434, 1448, 1461, 1534, 1546, 1614, 1648, 1669, 2229, 2237, 3034, 3085, 3106, 3124, 3156, 3160, 3176, 3179, 3201, 3573, 3678
Zero-point energy: 5.465 eV
Entropy at 298.15 K (vibrations below 60 cm^-1 counted as 60): 463.4 J/(mol K)
Rotational constants (GHz): 1.386, 0.471, 0.408

Nc1ccc([SiH2]CC=O)cc1, C8H11NOSi

Harmonic vibrations (cm^-1): 18, 63, 84, 100, 123, 215, 249, 286, 308, 364, 392, 404, 484, 502, 577, 595, 630, 646, 670, 699, 755, 776, 831, 839, 847, 896, 952, 963, 976, 995, 1033, 1042, 1090, 1143, 1148, 1165, 1181, 1214, 1305, 1317, 1370, 1424, 1444, 1450, 1550, 1615, 1648, 1670, 1762, 2221, 2242, 2927, 3047, 3122, 3158, 3170, 3179, 3186, 3573, 3678
Zero-point energy: 4.669 eV
Entropy at 298.15 K (vibrations below 60 cm^-1 counted as 60): 447.5 J/(mol K)
Rotational constants (GHz): 1.974, 0.515, 0.419